Calculated bond lengths and angles (isolated molecules, atoms numbered as in the SMILES, hydrogens last)

CC(C)O[C@@H](Br)Cc1snnc1N(C)S(=O)(=O)c1ccsc1:

| bond | length (Å) |
| --- | --- |
| C1-C2 | 1.515 |
| C2-C3 | 1.510 |
| C2-O4 | 1.443 |
| O4-C5 | 1.358 |
| C5-Br6 | 2.019 |
| C5-C7 | 1.515 |
| C7-C8 | 1.492 |
| C8:S9 | 1.692 |
| S9:N10 | 1.679 |
| N10:N11 | 1.288 |
| N11:C12 | 1.364 |
| C12-N13 | 1.412 |
| N13-C14 | 1.470 |
| N13-S15 | 1.657 |
| S15=O16 | 1.424 |
| S15=O17 | 1.428 |
| S15-C18 | 1.742 |
| C18:C19 | 1.424 |
| C19:C20 | 1.363 |
| C20:S21 | 1.714 |
| S21:C22 | 1.702 |
| C12:C8 | 1.377 |
| C22:C18 | 1.369 |

| angle | value (degrees) |
| --- | --- |
| C1-C2-C3 | 112.7 |
| C1-C2-O4 | 110.1 |
| C3-C2-O4 | 105.9 |
| C2-O4-C5 | 115.1 |
| O4-C5-Br6 | 110.4 |
| O4-C5-C7 | 108.5 |
| Br6-C5-C7 | 108.6 |
| C5-C7-C8 | 114.8 |
| C7-C8-S9 | 127.3 |
| C7-C8-C12 | 126.4 |
| S9-C8-C12 | 106.2 |
| C8-S9-N10 | 93.8 |
| S9-N10-N11 | 111.5 |
| N10-N11-C12 | 113.2 |

FC(F)(F)c1cccc(S)c1:

| bond | length (Å) |
| --- | --- |
| F1-C2 | 1.336 |
| C2-F3 | 1.337 |
| C2-F4 | 1.341 |
| C2-C5 | 1.501 |
| C5:C6 | 1.389 |
| C6:C7 | 1.389 |
| C7:C8 | 1.388 |
| C8:C9 | 1.396 |
| C9-S10 | 1.761 |
| C9:C11 | 1.393 |
| C11:C5 | 1.390 |

| angle | value (degrees) |
| --- | --- |
| F1-C2-F3 | 107.4 |
| F1-C2-F4 | 106.9 |
| F1-C2-C5 | 112.0 |
| F3-C2-F4 | 106.8 |
| F3-C2-C5 | 112.0 |
| F4-C2-C5 | 111.4 |
| C2-C5-C6 | 119.6 |
| C2-C5-C11 | 119.2 |
| C6-C5-C11 | 121.1 |
| C5-C6-C7 | 118.9 |
| C6-C7-C8 | 120.6 |
| C7-C8-C9 | 120.2 |
| C8-C9-S10 | 117.8 |
| C8-C9-C11 | 119.6 |

CN(C)[C@@H]1CO[C@@H](C2CC2)C1:

| bond | length (Å) |
| --- | --- |
| C1-N2 | 1.455 |
| N2-C3 | 1.454 |
| N2-C4 | 1.456 |
| C4-C5 | 1.532 |
| C5-O6 | 1.412 |
| O6-C7 | 1.426 |
| C7-C8 | 1.492 |
| C8-C9 | 1.499 |
| C9-C10 | 1.504 |
| C7-C11 | 1.538 |
| C11-C4 | 1.539 |
| C10-C8 | 1.503 |

| angle | value (degrees) |
| --- | --- |
| C1-N2-C3 | 109.0 |
| C1-N2-C4 | 110.4 |
| C3-N2-C4 | 110.4 |
| N2-C4-C5 | 112.9 |
| N2-C4-C11 | 113.3 |
| C5-C4-C11 | 102.1 |
| C4-C5-O6 | 105.0 |
| C5-O6-C7 | 105.2 |
| O6-C7-C8 | 109.7 |
| O6-C7-C11 | 105.0 |
| C8-C7-C11 | 115.1 |
| C7-C8-C9 | 119.3 |
| C7-C8-C10 | 118.1 |
| C9-C8-C10 | 60.1 |

CN(C)[C@@H]1CO[C@H](C2CC2)C1:

| bond | length (Å) |
| --- | --- |
| C1-N2 | 1.453 |
| N2-C3 | 1.454 |
| N2-C4 | 1.452 |
| C4-C5 | 1.525 |
| C5-O6 | 1.421 |
| O6-C7 | 1.434 |
| C7-C8 | 1.505 |
| C8-C9 | 1.498 |
| C9-C10 | 1.507 |
| C7-C11 | 1.524 |
| C11-C4 | 1.523 |
| C10-C8 | 1.499 |

| angle | value (degrees) |
| --- | --- |
| C1-N2-C3 | 109.4 |
| C1-N2-C4 | 110.8 |
| C3-N2-C4 | 110.5 |
| N2-C4-C5 | 112.8 |
| N2-C4-C11 | 114.0 |
| C5-C4-C11 | 100.4 |
| C4-C5-O6 | 106.2 |
| C5-O6-C7 | 110.0 |
| O6-C7-C8 | 110.4 |
| O6-C7-C11 | 105.8 |
| C8-C7-C11 | 113.9 |
| C7-C8-C9 | 120.2 |
| C7-C8-C10 | 119.8 |
| C9-C8-C10 | 60.4 |